## Computed bond dissociation enthalpy by substituent (isolated molecules, 298.15 K, from a machine-learned potential, ±0.5 kcal/mol)

substituent	molecule	product	bond dissociation enthalpy (kcal/mol)
benzyl	Nc1cccc(NCCc2ccccc2)c1	Nc1[c]ccc(NCCc2ccccc2)c1 + [H]	114.3
carboxy	Nc1cccc(NCC(=O)O)c1	Nc1[c]ccc(NCC(=O)O)c1 + [H]	114.3
hydroxymethyl	Nc1cccc(NCCO)c1	Nc1[c]ccc(NCCO)c1 + [H]	114.3
amino	NCNc1cccc(N)c1	NCNc1cc[c]c(N)c1 + [H]	114.3
methylsulfonyl	CS(=O)(=O)CNc1cccc(N)c1	CS(=O)(=O)CNc1cc[c]c(N)c1 + [H]	114.4